Deprotonation enthalpies of CC(C)c1ncc(O)cn1 (computed, gas phase, 298.15 K, ±2 kJ/mol):

| ion formed | atom | deprotonation enthalpy (kJ/mol) |
| --- | --- | --- |
| CC(C)c1ncc([O-])cn1 | O | 1413 |